Calculated reaction thermochemistry (isolated molecules, 298.15 K, machine-learned potential, ±0.02 eV)

reaction: type | heat of reaction (eV) | Gibbs energy of reaction (eV) | log10 K
C=CC(C)(N)C#N + Cl -> CC(N)(C#N)CCCl: addition of hydrogen chloride to the C=C bond | -0.669 | -0.197 | 3.3
C=CC(C)(N)C#N + C -> C=CC + CC(N)C#N: exchange of groups with methane | 0.172 | 0.067 | -1.1
C=CC(C)(N)C#N + Cl -> CC(Cl)C(C)(N)C#N: addition of hydrogen chloride to the C=C bond | -0.782 | -0.304 | 5.1
C=CC(C)(N)C#N + BrBr -> CC(N)(C#N)C(Br)CBr: addition of bromine to the C=C bond | -1.150 | -0.648 | 11.0
C=CCC(C)(N)C#N + O -> C=CCC(C)(N)C(N)=O: addition of water to the C≡N bond | -0.895 | -0.394 | 6.7
C=CCC(C)(N)C#N + O -> CC(O)CC(C)(N)C#N: addition of water to the C=C bond | -0.519 | -0.011 | 0.2
C=CCC(C)(N)C#N + Cl -> CC(Cl)CC(C)(N)C#N: addition of hydrogen chloride to the C=C bond | -0.677 | -0.194 | 3.3
C=CCC(C)(N)C#N + ClCl -> C=CC(Cl)C(C)(N)C#N + Cl: chlorination of a saturated carbon | -1.218 | -1.186 | 20.0